Calculated electron affinities of radicals (gas phase, 298.15 K, ±0.5 kcal/mol):

radical: anion | electron affinity (kcal/mol)
- [O]CC1CN([N+](=O)[O-])CCO1: O=[N+]([O-])N1CCOC(C[O-])C1 | 56.4